**Reaction energies (computed, gas phase, 298.15 K, ±0.04 eV)**

reaction: ΔH (eV)
O=C(O)C1CCCC(S)N1 + ClCl -> O=C(O)C1CCC(Cl)C(S)N1 + Cl: -1.283
Cc1cc(C(F)(F)F)cc(N(COc2nnon2)B(O)O)n1 + C -> Cc1cc(C)nc(N(COc2nnon2)B(O)O)c1 + FC(F)F: 0.086